# Bond dissociation enthalpies of CC(OO)C(F)(F)F, computed (gas phase, 298.15 K, some bonds left out, ±1.9 kJ/mol)

bond: radicals formed, bond dissociation enthalpy (kJ/mol)
- O-O: CC([O])C(F)(F)F + [OH], 189
- C-O: C[CH]C(F)(F)F + [O]O, 290
- O-H: CC(O[O])C(F)(F)F + [H], 369
- C-H: [CH2]C(OO)C(F)(F)F + [H], 435
- C-F: CC(OO)[C](F)F + [F], 531